Isomers of C8H15NO2 (calculated, isolated molecules, 298.15 K, ±0.009 eV):

isomer,enthalpy above the lowest of these (eV)
CC(=O)O[C@H]1CCC[C@@H]1CN,0.010
CC(=O)O[C@H]1CCC[C@H]1CN,0.000